Geometry, computed (isolated molecules, Å, at the energy minimum)

35
C11H15ClF2N4S2
N 1.85 2.37 -0.33
H -3.41 -0.47 1.34
H -2.11 -0.94 -0.64
C 0.02 -0.77 -0.74
C 3.25 -0.76 -1.10
C -1.69 1.16 -0.69
C -2.53 -0.93 1.79
H 3.44 -1.48 0.92
N 2.84 1.57 -0.60
C -0.14 -1.07 1.74
H 3.89 -0.42 -1.92
C -1.35 -0.26 -0.22
H -3.24 1.66 0.74
H 4.65 -0.27 0.46
H 0.62 -0.34 1.99
F -2.56 -0.75 3.12
H -0.80 -2.44 -2.19
H 4.77 -1.93 -0.15
C 0.99 0.36 -0.67
H -3.82 0.81 -0.71
C 0.70 1.66 -0.37
F -2.65 -2.29 1.60
N -1.34 -0.40 1.26
H -0.36 -1.68 2.62
Cl -0.90 3.76 -0.94
N 2.34 0.34 -0.80
H -3.36 2.51 -0.79
C -0.68 2.17 -0.14
S -0.06 -1.35 -2.46
C -3.11 1.55 -0.34
H -1.58 1.15 -1.77
H -0.86 2.36 0.92
H 2.65 -1.59 -1.45
S 0.45 -2.13 0.39
C 4.08 -1.13 0.11
SMILES: CCn1nnc2c1[C@@]1(S)SCN(C(F)F)[C@H]1[C@@H](C)[C@@H]2Cl

16
C6H5F3O2
F 0.76 -2.37 0.64
O -3.28 1.90 -1.38
F 2.57 -1.69 -0.31
H 1.38 0.53 -0.69
O 0.93 0.79 2.32
C -1.20 0.97 -0.75
H -1.14 -0.38 0.85
H -3.16 0.56 0.12
H -0.68 1.53 -1.51
C -2.66 1.15 -0.66
F 0.76 -1.87 -1.46
H 2.61 0.05 1.51
C 0.90 -0.08 0.08
C 1.25 -1.52 -0.27
C 1.54 0.28 1.42
C -0.57 0.15 0.09
SMILES: O=C/C=C/[C@@H](C=O)C(F)(F)F

27
C11H13NO2
H 2.54 -3.65 -0.33
H 1.49 -4.44 -2.42
C -1.51 2.95 2.68
C 1.47 1.07 0.05
C -0.78 2.02 0.47
H -1.40 -1.28 -2.15
O -0.48 -0.28 0.08
C -0.01 -2.91 -2.43
C -0.70 1.87 1.98
O -0.15 1.25 -1.66
N 2.59 1.15 0.32
H -0.48 -3.26 -3.34
C 1.68 -3.13 -0.73
H 1.62 -1.67 0.85
H -2.56 2.91 2.39
H -1.07 0.89 2.26
C 1.09 -3.58 -1.91
H -1.81 1.92 0.12
C 0.07 -1.36 -0.60
H -0.42 3.00 0.16
H -1.46 2.84 3.76
H -1.13 3.95 2.43
H 0.34 1.93 2.30
C 1.17 -2.02 -0.07
C -0.53 -1.80 -1.77
C 0.02 0.99 -0.30
H 0.41 0.65 -2.16
SMILES: CCC[C@@](O)(C#N)Oc1ccccc1

24
C9H9F3N2S
C -0.02 1.30 -0.11
F 3.83 -2.69 2.89
C 3.03 -2.10 2.01
H -0.85 3.02 -1.05
H -3.59 1.34 -2.95
F 2.53 -3.05 1.20
H -2.56 -0.72 -2.21
H 2.28 -1.15 3.64
H -1.03 -1.89 -0.66
C -0.98 -0.81 -0.76
H 0.70 1.86 0.47
S 0.49 0.68 3.05
F 3.79 -1.32 1.23
H -3.11 2.88 -2.25
C -0.89 1.94 -0.97
C 1.12 -0.53 2.12
C -1.85 -0.15 -1.62
N 2.03 -1.41 2.70
C -0.07 -0.09 0.00
H -2.22 2.21 -3.61
H 1.12 -1.70 0.48
N 0.82 -0.81 0.84
C -2.74 1.96 -2.69
C -1.82 1.24 -1.74
SMILES: Cc1ccc(NC(=S)NC(F)(F)F)cc1

28
C12H14FN
H 0.46 3.25 -3.14
C -2.24 -0.03 0.08
C -1.51 -2.65 0.66
F -3.68 -3.34 0.11
C -2.79 -2.34 0.24
C -0.58 -1.62 0.79
C 1.52 0.42 -1.38
H -0.30 1.70 0.12
H 0.43 -1.85 1.10
H 2.27 2.47 -1.71
H -0.36 1.59 -3.02
H 1.48 -0.20 2.67
H -1.24 -3.68 0.87
C -0.94 -0.30 0.51
H 2.52 1.24 2.62
C 2.41 0.21 2.26
N 2.47 0.19 0.80
C 0.46 2.24 -2.75
C 0.06 0.83 0.67
H 0.71 -0.18 -1.78
H -2.52 0.99 -0.15
H 3.24 -0.37 2.65
C 1.42 0.46 0.13
H -4.18 -0.85 -0.38
C -3.17 -1.05 -0.05
H 2.47 -0.05 -1.64
H 0.13 1.11 1.72
C 1.45 1.80 -1.97
SMILES: C=CC/C(Cc1ccc(F)cc1)=N/C

24
C8H10O6
H -1.94 1.32 -3.40
H -1.19 2.23 -2.06
H -1.40 -1.12 1.76
H -0.38 -1.84 -1.01
O 0.01 -2.62 1.65
H 0.59 0.54 1.85
O -1.46 0.95 0.23
C -1.04 -1.85 1.04
O 2.25 -2.56 1.73
O -1.30 0.17 -1.87
H -1.83 -2.53 0.77
C 1.34 0.32 1.10
H -2.83 1.57 -1.87
O 1.65 2.64 0.89
H 1.77 -1.07 -0.48
C 1.22 -2.13 1.30
C -0.39 -1.16 -0.16
C 1.45 1.52 0.19
H 2.30 0.22 1.62
C 1.05 -0.96 0.33
C -1.11 0.10 -0.55
C -1.86 1.41 -2.32
H 1.71 3.36 0.25
O 1.38 1.49 -1.01
SMILES: COC(=O)[C@@H]1COC(=O)[C@@H]1CC(=O)O